Calculated reaction enthalpies from bond strengths (isolated molecules, 298.15 K, bond dissociation enthalpies in kJ/mol, ±2 kJ/mol):

COCc1ccc(F)s1 + BrBr (bromine) → COCBr + Fc1ccc(Br)s1
Broken: C-C in COCc1ccc(F)s1 437.9, Br-Br in BrBr (bromine) 192.5
Formed: C-Br in COCBr 290.0, C-Br in Fc1ccc(Br)s1 348.7
ΔH = 630.4 - 638.7 = -8.3 kJ/mol